Geometry and vibrations (computed, isolated molecules, Å, at the energy minimum)

C=C(C)C/C(O)=C\c1ccc(Cl)cc1, C12H13ClO:

27
C=C(C)C/C(O)=C\c1ccc(Cl)cc1
H -1.998 -1.823 -0.260
H -1.323 1.542 2.570
H 1.943 1.198 -0.170
H 0.571 -3.162 0.527
H -0.408 -4.065 -2.436
H 0.397 -0.204 -1.116
H -2.302 -2.750 -1.739
H -1.958 -1.015 -1.815
O 0.663 -2.526 1.245
C -0.658 1.983 1.840
C 1.047 3.130 -0.025
C 0.246 -3.323 -2.000
H -1.521 3.945 2.029
C 0.372 -0.247 1.563
H 1.719 3.589 -0.735
C -0.243 -2.224 -1.418
C 0.668 -1.204 -0.782
H 0.236 -0.502 2.607
C 1.157 1.781 0.289
H 1.313 -3.491 -2.074
H 1.701 -1.397 -1.082
C -1.711 -1.948 -1.305
C -0.777 3.333 1.542
C 0.566 -1.269 0.719
C 0.294 1.175 1.208
C 0.075 3.896 0.601
Cl -0.068 5.579 0.217

Harmonic vibrations (cm^-1): 28, 48, 57, 86, 108, 155, 170, 186, 255, 303, 312, 375, 394, 421, 435, 446, 458, 483, 501, 529, 623, 647, 696, 730, 734, 824, 842, 844, 852, 870, 907, 928, 954, 966, 983, 1000, 1034, 1047, 1073, 1120, 1121, 1183, 1197, 1211, 1256, 1287, 1302, 1306, 1327, 1339, 1417, 1418, 1435, 1451, 1475, 1489, 1501, 1532, 1609, 1644, 1701, 1736, 3033, 3039, 3095, 3111, 3134, 3139, 3167, 3183, 3191, 3211, 3212, 3230, 3757
Zero-point energy: 137.0 kcal/mol
Entropy at 298.15 K (vibrations below 60 cm^-1 counted as 60): 493.8 J/(mol K)
Rotational constants (GHz): 1.408, 0.247, 0.234

C=C(C)C/C(O)=C\c1ccncc1, C11H13NO:

26
C=C(C)C/C(O)=C\c1ccncc1
C -0.970 1.310 0.032
C -1.468 -3.329 -0.664
H 0.538 -0.788 -0.675
H -0.908 -1.495 1.908
C 0.893 2.595 1.041
H 0.632 -2.212 1.478
C 1.278 1.598 -1.079
H -1.726 -3.293 -1.714
H 2.588 3.653 1.820
C -0.836 -2.313 -0.070
C 2.199 3.062 1.001
C 0.403 1.818 -0.012
H 0.952 1.061 -1.958
H -2.814 -1.153 -0.351
C -1.373 0.088 -0.346
N 3.047 2.827 -0.005
C -0.448 -2.330 1.377
H -0.673 -1.203 -1.892
C -0.508 -1.047 -0.823
H 0.265 2.820 1.892
H -1.726 1.968 0.441
C 2.568 2.109 -1.024
H -1.717 -4.229 -0.118
H -0.744 -3.259 1.858
O -2.705 -0.198 -0.272
H 3.252 1.938 -1.846

Harmonic vibrations (cm^-1): 32, 51, 77, 95, 129, 167, 185, 231, 348, 356, 380, 395, 434, 457, 465, 492, 533, 627, 639, 678, 724, 756, 816, 842, 852, 872, 887, 915, 929, 955, 981, 999, 1003, 1008, 1048, 1073, 1090, 1106, 1182, 1211, 1242, 1258, 1266, 1293, 1306, 1335, 1360, 1419, 1422, 1444, 1451, 1476, 1489, 1501, 1532, 1592, 1645, 1701, 1733, 3033, 3041, 3094, 3114, 3134, 3141, 3168, 3170, 3173, 3192, 3199, 3232, 3752
Zero-point energy: 135.7 kcal/mol
Entropy at 298.15 K (vibrations below 60 cm^-1 counted as 60): 463.6 J/(mol K)
Rotational constants (GHz): 1.648, 0.410, 0.388

C=C(O)CB(O)O, C3H7BO3:

14
C=C(O)CB(O)O
H 1.672 2.524 -0.084
O -0.337 1.215 -1.221
O -0.503 -2.632 0.692
H 1.604 1.545 1.489
C 0.202 1.012 0.033
C 1.217 1.737 0.502
H -0.059 -0.233 1.730
H 0.124 1.945 -1.641
H -0.448 -0.701 -1.800
C -0.484 -0.107 0.737
B -0.469 -1.487 -0.043
O -0.457 -1.576 -1.400
H -0.526 -3.409 0.129
H -1.536 0.167 0.875

Harmonic vibrations (cm^-1): 67, 83, 195, 326, 372, 431, 436, 474, 504, 604, 623, 699, 728, 799, 816, 876, 891, 982, 1037, 1103, 1146, 1214, 1236, 1359, 1389, 1434, 1454, 1470, 1722, 3021, 3123, 3158, 3264, 3794, 3828, 3853
Zero-point energy: 69.4 kcal/mol
Entropy at 298.15 K (vibrations below 60 cm^-1 counted as 60): 359.0 J/(mol K)
Rotational constants (GHz): 4.935, 1.695, 1.374

C=C(O)CC(=O)O, C4H6O3:

13
C=C(O)CC(=O)O
O 0.907 -1.185 1.516
H -0.705 1.353 0.296
C -0.141 -0.240 -1.026
H -0.411 1.563 -2.055
O 0.449 0.825 2.377
H 0.170 0.113 -3.068
C 0.340 -0.120 1.436
C -0.586 0.275 0.317
H 0.462 -1.845 -0.218
C -0.119 0.527 -2.114
O 0.162 -1.563 -1.094
H 1.025 0.465 3.065
H -1.555 -0.167 0.567

Harmonic vibrations (cm^-1): 44, 93, 232, 372, 385, 475, 535, 555, 602, 673, 717, 739, 846, 886, 928, 972, 996, 1168, 1229, 1283, 1314, 1384, 1429, 1452, 1464, 1736, 1794, 3036, 3150, 3178, 3277, 3689, 3755
Zero-point energy: 63.5 kcal/mol
Entropy at 298.15 K (vibrations below 60 cm^-1 counted as 60): 348.7 J/(mol K)
Rotational constants (GHz): 5.358, 1.831, 1.451